## Computed reaction thermochemistry (gas phase, 298.15 K, machine-learned potential, ±0.03 eV)

{"reaction": "C=CCc1cccc(C=CC#N)c1 + C ⇌ C=CC#N + C=CCc1cccc(C)c1", "delta_h_ev": 0.356, "gibbs_energy_of_reaction_ev": 0.263}
{"reaction": "C=CCc1cccc(C=CC#N)c1 + C ⇌ C=CC + Cc1cccc(C=CC#N)c1", "delta_h_ev": 0.101, "gibbs_energy_of_reaction_ev": -0.011}
{"reaction": "C=CCc1cccc(C=CC#N)c1 + Cl ⇌ N#CC=Cc1cccc(CCCCl)c1", "delta_h_ev": -0.700, "gibbs_energy_of_reaction_ev": -0.199}
{"reaction": "C=CCc1cccc(C=CC#N)c1 + BrBr ⇌ C=CCc1cccc(C(Br)C(Br)C#N)c1", "delta_h_ev": -0.774, "gibbs_energy_of_reaction_ev": -0.231}
{"reaction": "C=CCc1cccc(C=CC(=O)OC)c1 + BrBr ⇌ COC(=O)C=Cc1cccc(CC(Br)CBr)c1", "delta_h_ev": -1.323, "gibbs_energy_of_reaction_ev": -0.774}
{"reaction": "C=CCc1cccc(C=CC(=O)OC)c1 + Cl ⇌ COC(=O)C=Cc1cccc(CC(C)Cl)c1", "delta_h_ev": -0.779, "gibbs_energy_of_reaction_ev": -0.303}
{"reaction": "C=CCc1cccc(C=CC(=O)OC)c1 + Cl ⇌ C=CCc1cccc(CC(Cl)C(=O)OC)c1", "delta_h_ev": -0.377, "gibbs_energy_of_reaction_ev": 0.118}
{"reaction": "C=CCc1cccc(C=CC(=O)OC)c1 + O ⇌ C=CCc1cccc(C=CC(=O)O)c1 + CO", "delta_h_ev": 0.217, "gibbs_energy_of_reaction_ev": 0.166}
{"reaction": "C=Cc1cccc(-c2cccs2)c1 + [H][H] ⇌ CCc1cccc(-c2cccs2)c1", "delta_h_ev": -1.241, "gibbs_energy_of_reaction_ev": -0.869}
{"reaction": "C=Cc1cccc(-c2cccs2)c1 + Br ⇌ BrCCc1cccc(-c2cccs2)c1", "delta_h_ev": -0.672, "gibbs_energy_of_reaction_ev": -0.207}
{"reaction": "C=Cc1cccc(-c2cccs2)c1 + ClCl ⇌ C=Cc1cccc(-c2sccc2Cl)c1 + Cl", "delta_h_ev": -1.199, "gibbs_energy_of_reaction_ev": -1.172}
{"reaction": "C=Cc1cccc(-c2cccs2)c1 + BrBr ⇌ BrCC(Br)c1cccc(-c2cccs2)c1", "delta_h_ev": -1.165, "gibbs_energy_of_reaction_ev": -0.648}
{"reaction": "C=Cc1cccc(B(O)O)c1 + Cl ⇌ CC(Cl)c1cccc(B(O)O)c1", "delta_h_ev": -0.623, "gibbs_energy_of_reaction_ev": -0.145}
{"reaction": "C=Cc1cccc(B(O)O)c1 + ClCl ⇌ C=Cc1cc(B(O)O)ccc1Cl + Cl", "delta_h_ev": -1.258, "gibbs_energy_of_reaction_ev": -1.227}
{"reaction": "C=Cc1cccc(B(O)O)c1 + C=CC=C ⇌ OB(O)c1cccc(C2CC=CCC2)c1", "delta_h_ev": -1.632, "gibbs_energy_of_reaction_ev": -0.982}
{"reaction": "C=Cc1cccc(B(O)O)c1 + O ⇌ OCCc1cccc(B(O)O)c1", "delta_h_ev": -0.332, "gibbs_energy_of_reaction_ev": 0.163}